**Geometry (computed, isolated molecules, Å, at the energy minimum)**

CN(C)[C@H]1CC[C@@H](B(O)O)C1, C7H16BNO2

Rotational constants (GHz): 2.354, 0.552, 0.463

27
CN(C)[C@H]1CC[C@@H](B(O)O)C1
H -1.144 -2.309 -0.632
H -0.277 -0.677 -1.994
C 0.401 -0.261 0.813
H -1.567 -0.335 1.620
H -2.161 -3.326 1.266
O -1.531 -3.387 1.983
O 0.194 -2.341 3.073
C 0.670 2.047 -2.170
B -0.734 -2.285 2.076
H -1.685 0.338 -1.705
C 0.001 0.657 -0.340
H 2.438 1.340 0.554
H -2.556 -1.330 -0.277
H 2.817 2.391 -0.807
H -0.606 1.482 0.079
H 1.474 2.807 0.276
H 1.531 2.440 -2.709
H 0.071 2.898 -1.809
H 1.190 -0.934 0.464
C 2.004 1.975 -0.215
H 0.066 1.472 -2.867
C -1.466 -1.326 -0.283
H 0.747 -1.561 3.104
C -0.898 -0.233 -1.215
H 0.777 0.289 1.677
C -0.886 -1.035 1.118
N 1.130 1.201 -1.080

CN(C)[C@H]1CC[C@H](Br)[C@H](CCCc2cnno2)C1, C13H22BrN3O

Rotational constants (GHz): 0.360, 0.180, 0.125

40
CN(C)[C@H]1CC[C@H](Br)[C@H](CCCc2cnno2)C1
H 1.144 -1.031 3.211
H -0.311 -0.187 -1.675
C -1.091 0.309 1.047
H 0.727 0.789 -0.032
C -0.824 -1.666 2.634
H -1.926 -0.556 -2.233
H 2.238 -1.719 -1.188
O -0.050 1.815 -3.539
H -1.063 -2.008 3.640
H 0.842 0.981 1.705
N -1.212 2.532 -5.235
H -1.594 -1.509 -0.023
C -2.064 2.353 -4.169
H 2.593 0.011 -0.995
Br -3.330 -0.291 2.783
H 4.345 -0.477 1.460
C 2.805 -0.995 -0.603
C -1.317 1.909 -3.129
H -3.116 2.555 -4.237
H 3.161 0.826 1.303
C 0.691 -1.639 2.424
C -1.782 -0.437 -0.100
H 3.061 -0.324 2.651
H -1.031 2.117 -1.056
H -1.454 1.340 1.048
N 2.491 -1.145 0.806
C -1.631 1.509 -1.735
N -0.039 2.233 -4.917
H 3.866 -1.190 -0.755
H -2.679 1.741 -1.539
H 1.104 -2.643 2.513
C 0.440 0.337 0.918
H -2.860 -0.311 0.010
H 0.596 -1.712 0.303
H -1.014 0.397 3.185
C 1.051 -1.063 1.058
C -1.367 0.021 -1.494
H -1.290 -2.369 1.941
C 3.294 -0.226 1.594
C -1.401 -0.278 2.423

CN(C)[C@H]1CC[C@@H](Br)[C@@H](CCCc2cnno2)C1, C13H22BrN3O

Rotational constants (GHz): 0.398, 0.205, 0.151

40
CN(C)[C@H]1CC[C@@H](Br)[C@@H](CCCc2cnno2)C1
H 1.595 -3.367 -1.089
C 0.370 -0.977 -0.308
H -3.512 0.305 1.918
H -0.544 1.301 -3.359
H -3.424 0.875 0.268
H 1.515 -2.737 -2.745
N 0.042 1.904 4.471
C 0.919 -0.098 -2.588
C -2.321 2.072 1.666
H 0.370 1.890 -1.977
Br -2.369 -0.756 -2.271
H 3.024 -3.402 -2.129
C 2.147 -2.814 -1.863
H -3.169 2.721 1.889
O -2.011 1.386 3.967
C 1.497 -0.533 -1.246
H 1.729 0.248 -3.229
H 0.773 -1.261 0.667
H -1.912 1.443 -1.294
H 0.445 -0.945 -3.086
H -2.185 -1.232 0.558
C -0.194 2.282 3.169
C -0.667 0.126 -0.105
H -1.729 2.572 0.900
H -0.138 1.000 0.301
H 1.969 0.350 -0.798
H 2.896 -2.089 0.608
N -0.980 1.382 4.971
H 4.283 -2.229 -0.477
H -1.219 -0.540 1.843
C -1.477 1.951 2.883
C 3.411 -1.619 -0.242
C -1.223 0.614 -1.438
C -0.116 1.005 -2.402
H 0.558 2.753 2.566
H -0.132 -1.857 -0.719
C -1.728 -0.304 0.905
H 3.757 -0.634 0.067
N 2.582 -1.499 -1.426
C -2.832 0.714 1.171